# Tautomeric equilibria (calculated, isolated molecules, 298.15 K, ±1.5 to 4 kJ/mol)

tautomer A: tautomer B; ΔH (A to B) (kJ/mol); ΔG (A to B) (kJ/mol); B at equilibrium (%)
C=C(Nc1ccncc1)C(O)O: CC(Nc1ccncc1)C(=O)O; -106; -106; >99
CC(Nc1ccncc1)=C(O)O: CC(Nc1ccncc1)C(=O)O; -87; -86; >99
CC(N=c1cc[nH]cc1)C(=O)O: CC(Nc1ccncc1)C(=O)O; -46; -46; >99
CC(N=c1cc[nH]cc1)=C(O)O: CC(Nc1ccncc1)C(=O)O; -139; -139; >99
NC(O)=CC(N)CCl: NC(=O)CC(N)CCl; -83; -85; >99
N=C(O)CC(N)CCl: NC(=O)CC(N)CCl; -56; -56; >99
C=C(O)Nc1ccc(Br)nc1: CC(=O)Nc1ccc(Br)nc1; -102; -104; >99
CC(O)=Nc1ccc(Br)nc1: CC(=O)Nc1ccc(Br)nc1; -40; -43; >99
OB(O)C1CCCC2(NC(O)=C3C=CN=C3)c3[nH]ccc3C2CC1: O=C(NC12CCCC(B(O)O)CCC1c1cc[nH]c12)c1cc[nH]c1; -148; -149; >99
OB(O)C1CCCC2(N=C(O)c3cc[nH]c3)c3[nH]ccc3C2CC1: O=C(NC12CCCC(B(O)O)CCC1c1cc[nH]c12)c1cc[nH]c1; -87; -88; >99
OB(O)C1CCCC2(N=C(O)C3C=CN=C3)c3[nH]ccc3C2CC1: O=C(NC12CCCC(B(O)O)CCC1c1cc[nH]c12)c1cc[nH]c1; -169; -170; >99
O=C(NC12CCCC(B(O)O)CCC1c1cc[nH]c12)C1C=CN=C1: O=C(NC12CCCC(B(O)O)CCC1c1cc[nH]c12)c1cc[nH]c1; -118; -117; >99